Calculated enthalpies of isomers (gas phase, 298.15 K)

**C4H6BrNO2 (±0.008 eV)**

isomer,ΔH relative to the lowest isomer listed (eV)
N[C@@H]1C[C@@H](Br)OC1=O,0.000
N[C@@H]1C[C@H](Br)OC1=O,0.087

**C11H10O5 (±0.03 eV)**

isomer,ΔH relative to the lowest isomer listed (eV)
O=C(O)/C=C/C(=O)OCOc1ccccc1,1.057
COC(=O)c1cccc(C(=O)OCC=O)c1,0.777
COC(=O)C(=O)C(=O)c1ccc(OC)cc1,1.900
CC(=O)Oc1cccc(C(=O)CC(=O)O)c1,0.115
CC(=O)OCOC(=O)c1cccc(C=O)c1,0.447
COC(=O)COC(=O)c1cccc(C=O)c1,0.718
COC(=O)c1cccc(C(=O)CC(=O)O)c1,0.102
O=C(/C=C(\O)C(=O)O)COc1ccccc1,1.133
COC(=O)C(=O)CC(=O)Oc1ccccc1,1.030
COC(=O)CC(=O)c1cccc(C(=O)O)c1,0.102
CC(=O)OCC(=O)c1cccc(C(=O)O)c1,0.000
CC(=O)Oc1cccc(C(=O)OCC=O)c1,0.797

**C7H9NO4 (±0.01 eV)**

isomer,ΔH relative to the lowest isomer listed (eV)
O=C(O)C/C=C(\C1CC1)[N+](=O)[O-],0.025
O=C(O)C/C=C(/C1CC1)[N+](=O)[O-],0.000